Computed positions (Å) and forces (eV/Å, ±0.009), distorted molecules. Atoms in the order of the SMILES, hydrogens last

CC(=O)OCSCc1ccc(C)cc1

Energy above the relaxed shape: 6.327 eV

28
positions, forces
C 1.585 -1.960 0.064 -0.980 6.563 0.592
C 2.183 -0.394 -0.085 1.604 -1.935 7.982
O 2.628 0.263 0.912 -1.828 -1.772 -2.210
O 2.335 -0.037 -1.243 -0.689 2.436 -6.220
C 2.651 1.416 -1.587 -0.784 0.140 6.178
S 1.220 2.475 -1.934 3.538 -1.229 -5.874
C 0.451 2.523 -0.518 -0.904 -1.087 6.598
C -0.375 1.287 -0.056 -2.576 -1.769 -0.495
C -1.330 0.561 -1.016 7.828 7.817 -0.886
C -2.026 -0.441 -0.673 -3.181 -3.632 1.626
C -2.128 -0.917 0.650 4.963 5.595 -1.732
C -2.905 -1.944 0.974 -7.891 -8.350 5.073
C -1.325 -0.203 1.535 -0.461 -3.018 3.854
C -0.444 0.801 1.288 -4.644 -1.423 -9.423
H 2.043 -2.463 -0.697 0.521 -1.688 -1.871
H 0.516 -1.618 0.003 0.725 -1.477 -0.078
H 1.932 -2.115 1.036 0.087 -1.059 1.415
H 3.405 1.203 -2.225 1.770 0.456 -2.969
H 3.184 1.808 -0.565 -1.417 -0.798 -2.378
H -0.206 3.356 -0.618 -0.698 0.746 0.173
H 1.226 2.796 0.302 -1.452 -0.423 -0.874
H -1.088 0.923 -2.058 -1.108 -0.740 0.923
H -2.600 -0.811 -1.454 -1.195 -1.417 -1.022
H -2.705 -2.695 2.027 0.102 2.690 -2.724
H -3.111 -2.833 0.256 0.436 2.044 0.566
H -4.077 -1.532 1.323 2.947 -1.163 -1.145
H -1.269 -0.634 2.609 -0.353 0.754 -1.700
H 0.137 1.227 1.856 5.639 3.736 6.621

C=C/C=C/C=C/C=C/C1CCC1

Energy above the relaxed shape: 1.971 eV

28
positions, forces
C -2.867 -1.363 -6.081 -0.060 0.404 7.112
C -1.891 -0.906 -5.264 0.114 0.354 1.034
C -1.954 -0.873 -3.724 -1.544 -1.014 -4.788
C -0.920 -0.465 -3.052 -2.073 -0.191 5.828
C -0.968 -0.391 -1.542 -0.802 -1.145 -2.021
C 0.038 0.005 -0.752 0.267 0.079 -1.923
C -0.025 -0.027 0.640 1.997 1.040 3.409
C 1.035 0.412 1.481 -1.681 -0.634 -4.832
C 0.960 0.422 2.882 0.789 1.424 4.041
C 1.305 1.816 3.689 1.663 1.182 -3.087
C 2.012 1.062 4.747 0.817 -3.460 1.014
C 2.156 -0.214 3.744 0.653 4.102 -1.800
H -2.829 -1.338 -7.042 0.330 0.115 -5.768
H -3.785 -1.655 -5.575 0.033 -0.289 -0.382
H -0.981 -0.448 -5.680 -0.344 -0.434 0.108
H -2.891 -1.258 -3.348 0.111 0.126 0.581
H -0.071 -0.121 -3.418 3.623 1.394 -2.278
H -1.870 -0.854 -1.144 0.064 0.329 0.319
H 0.924 0.343 -1.291 0.119 0.117 0.481
H -0.974 -0.369 1.086 0.585 0.129 -0.068
H 1.952 0.796 0.944 -0.952 -0.458 0.796
H 0.009 0.057 3.281 0.086 -0.066 -0.236
H 0.548 2.550 3.952 -0.300 -0.282 0.000
H 2.104 2.417 3.048 -1.576 -1.210 1.027
H 2.996 1.313 5.211 -1.043 0.480 -0.385
H 1.297 0.714 5.526 0.565 0.455 -0.227
H 3.125 -0.104 3.105 -1.589 -0.595 1.306
H 1.912 -1.156 4.091 0.150 -1.951 0.740

CC(=O)/C=C/N(C)CNC(C)=O

Energy above the relaxed shape: 0.531 eV

26
positions, forces
C -1.816 2.405 3.364 0.688 0.514 0.592
C -0.547 1.797 2.771 -1.686 -0.330 -0.510
O 0.540 2.263 2.996 1.099 0.423 0.373
C -0.776 0.665 1.871 0.205 -0.550 -0.688
C 0.289 0.061 1.260 -0.667 1.703 2.053
N 0.287 -1.021 0.503 -1.234 -0.789 -0.894
C -0.992 -1.549 0.021 0.977 -2.074 2.197
C 1.408 -1.251 -0.281 2.307 -1.810 -3.005
N 1.461 -0.538 -1.606 -0.137 -0.294 1.426
C 0.954 -1.056 -2.762 1.112 2.482 0.967
C 0.968 -0.119 -3.937 -1.109 -1.444 -1.063
O 0.571 -2.170 -2.781 -1.412 -3.284 -0.783
H -2.520 2.699 2.597 0.069 0.285 -0.377
H -1.509 3.268 3.989 -0.398 -0.496 -0.408
H -2.374 1.692 3.959 0.158 -0.273 0.284
H -1.795 0.346 1.658 0.245 0.107 0.191
H 1.260 0.463 1.516 0.165 0.055 -0.084
H -1.574 -1.840 0.937 0.315 0.230 -0.968
H -1.530 -0.863 -0.542 -0.949 1.415 -1.046
H -0.777 -2.440 -0.578 -0.158 0.260 0.157
H 2.346 -1.019 0.235 -0.437 0.236 0.122
H 1.516 -2.336 -0.611 -0.505 1.232 0.697
H 1.692 0.419 -1.595 0.249 1.009 0.082
H -0.092 0.114 -4.214 0.992 -0.134 0.169
H 1.442 -0.678 -4.764 -0.407 0.358 0.265
H 1.526 0.755 -3.764 0.516 1.169 0.253

CSc1ccc(CF)cc1

Energy above the relaxed shape: 0.397 eV

19
positions, forces
C 3.302 -0.523 1.108 3.047 -0.889 0.178
S 2.483 0.981 1.354 -1.934 0.722 -0.479
C 0.875 0.572 0.566 1.412 1.933 -0.321
C 0.359 1.467 -0.408 0.036 -0.749 0.767
C -0.876 1.196 -0.960 0.466 1.083 -0.583
C -1.574 0.060 -0.609 -2.333 0.633 -1.485
C -2.951 -0.171 -1.242 1.611 -1.129 -1.231
F -3.412 -1.447 -0.879 -0.084 0.925 -0.216
C -1.082 -0.789 0.299 1.175 -1.586 1.912
C 0.157 -0.522 0.914 -0.448 -1.764 0.914
H 2.923 -1.374 1.642 -0.390 -0.196 0.400
H 4.366 -0.343 1.505 -1.448 -0.296 -0.452
H 3.442 -0.822 0.072 -0.226 0.251 -0.173
H 0.915 2.341 -0.679 0.192 0.252 -0.118
H -1.287 1.892 -1.695 0.059 -0.223 0.168
H -2.839 -0.156 -2.369 -0.232 -0.089 1.206
H -3.652 0.586 -0.963 -0.591 0.236 0.400
H -1.615 -1.682 0.614 -0.026 0.244 -0.217
H 0.527 -1.226 1.691 -0.286 0.645 -0.670

CN(C)CC(=O)/C=C(/O)CF

Energy above the relaxed shape: 3.526 eV

23
positions, forces
C 0.373 -3.223 -0.069 -3.046 1.346 -7.313
N -0.007 -1.685 -0.263 -1.681 -6.291 0.881
C -0.892 -1.644 -1.420 -3.530 3.283 1.721
C 1.115 -0.904 -0.230 2.947 -0.155 -5.616
C 0.737 0.510 -0.169 -1.303 -1.217 4.143
O 1.404 1.418 -0.501 2.703 2.722 -2.835
C -0.313 0.790 0.803 -0.391 1.563 -1.075
C -0.631 2.071 1.014 -2.543 -0.328 4.182
O -1.583 2.362 2.077 1.182 2.588 -2.478
C 0.023 3.248 0.517 0.017 2.953 -0.075
F -0.536 4.478 1.077 0.024 -1.333 -0.350
H 1.075 -3.369 0.646 1.388 -0.623 2.629
H 0.963 -3.384 -1.148 -1.130 -0.202 2.561
H -0.634 -3.925 -0.232 2.835 1.954 1.230
H -1.266 -0.535 -1.351 0.095 -1.680 -0.311
H -0.666 -1.673 -2.474 1.482 -0.860 -0.303
H -1.867 -2.263 -1.248 2.016 0.927 -0.097
H 1.750 -0.989 -1.339 -1.145 0.137 2.428
H 1.882 -1.208 0.466 -0.203 0.160 0.654
H -0.775 0.076 1.388 -0.941 -1.461 0.724
H -1.714 3.412 2.003 0.500 -3.342 0.358
H -0.092 3.355 -0.519 -0.145 0.177 -1.480
H 1.057 3.340 0.726 0.869 -0.320 0.419

CC(=O)C[C@H](O)CC(=O)Cc1ccc(N)cc1

Energy above the relaxed shape: 0.669 eV

34
positions, forces
C -2.006 0.616 -3.604 -1.136 -1.256 -1.668
C -2.006 -0.721 -2.925 -0.190 -1.073 1.011
O -2.630 -1.703 -3.327 0.639 1.208 0.098
C -1.178 -0.816 -1.624 0.967 2.386 -1.157
C -0.935 -2.205 -1.173 -1.262 -0.674 2.348
O -2.219 -2.802 -0.791 2.158 0.253 1.179
C -0.129 -2.236 0.123 0.258 0.375 -0.246
C 1.294 -1.765 -0.057 0.002 -0.022 0.159
O 1.815 -1.716 -1.150 0.102 0.054 -0.046
C 2.039 -1.329 1.198 -0.586 -0.916 0.128
C 1.617 0.054 1.541 -0.622 0.586 1.519
C 1.955 1.137 0.760 0.395 -2.059 -0.474
C 1.560 2.386 1.040 -0.717 2.845 -0.169
C 0.767 2.668 2.130 -1.244 -0.562 2.154
N 0.278 3.970 2.393 -1.312 -1.958 2.278
C 0.377 1.581 3.003 1.205 1.669 -1.975
C 0.844 0.335 2.690 -0.239 -1.755 -0.014
H -2.820 0.612 -4.384 1.010 0.155 0.750
H -1.032 0.729 -4.056 0.252 0.123 -0.351
H -2.133 1.419 -2.931 -0.210 0.781 0.876
H -0.178 -0.280 -1.805 -1.253 -0.755 0.071
H -1.674 -0.153 -0.870 0.176 -0.809 -0.338
H -0.437 -2.792 -1.919 0.138 -0.298 -0.536
H -2.668 -2.806 -1.599 -1.440 -0.166 -1.870
H -0.630 -1.660 0.903 -0.013 0.159 -0.077
H -0.060 -3.238 0.529 -0.109 -0.429 -0.097
H 1.822 -2.041 2.020 0.007 0.469 -0.348
H 3.087 -1.375 0.989 0.682 -0.019 -0.186
H 2.494 0.931 -0.123 0.709 -0.014 -0.932
H 1.778 3.224 0.369 0.157 -0.385 0.151
H 0.060 4.116 3.418 0.484 -0.141 -1.971
H 0.855 4.659 2.034 1.155 1.623 -0.609
H -0.233 1.744 3.854 -0.457 0.205 0.617
H 0.525 -0.508 3.324 0.294 0.399 -0.277

C[S@](=O)C(=O)CCC(=O)[SiH3]

Energy above the relaxed shape: 0.445 eV

20
positions, forces
C -1.910 -1.385 -1.229 -0.007 0.020 -0.013
S -1.953 -0.086 0.008 -0.009 0.044 0.002
O -1.221 1.094 -0.542 -0.048 -0.031 -0.006
C -0.921 -1.012 1.267 -0.007 0.041 0.043
O -1.297 -2.118 1.536 -0.016 -0.042 -0.015
C 0.143 -0.259 2.030 0.039 0.005 -0.038
C 0.954 0.753 1.223 -0.017 0.450 0.366
C 1.202 0.256 -0.185 0.797 8.979 1.844
O 1.109 -0.843 -0.405 -0.798 -9.828 -2.108
Si 1.616 1.465 -1.609 0.061 0.354 -0.036
H -2.577 -1.064 -2.025 0.014 -0.008 0.004
H -2.272 -2.299 -0.767 -0.002 -0.020 0.009
H -0.890 -1.494 -1.586 0.005 -0.004 -0.010
H -0.369 0.247 2.852 -0.003 0.000 -0.006
H 0.771 -1.032 2.466 -0.004 -0.010 0.008
H 0.462 1.721 1.169 -0.010 0.026 0.044
H 1.927 0.910 1.698 -0.014 0.003 0.003
H 1.207 2.836 -1.264 0.006 0.047 -0.052
H 3.081 1.434 -1.802 0.015 -0.001 -0.029
H 0.945 0.974 -2.820 -0.002 -0.021 -0.010